**Bond dissociation enthalpies, computed (gas phase, 298.15 K, some bonds left out, machine-learned potential, ±1.9 kJ/mol)**

**CC(=O)c1nn[nH]n1**

{"bond": "N-H", "radicals_formed": "CC(=O)C1=N[N]N=N1 + [H]", "bond_dissociation_enthalpy_kj_per_mol": 475}
{"bond": "C-C", "radicals_formed": "C[C]=O + [c]1nn[nH]n1", "bond_dissociation_enthalpy_kj_per_mol": 435}
{"bond": "C-H", "radicals_formed": "[CH2]C(=O)c1nn[nH]n1 + [H]", "bond_dissociation_enthalpy_kj_per_mol": 400}
{"bond": "C-C", "radicals_formed": "[CH3] + O=[C]c1nn[nH]n1", "bond_dissociation_enthalpy_kj_per_mol": 371}

**C[Si](C)(C)CBCN**

{"bond": "C-B", "radicals_formed": "[CH2][Si](C)(C)C + [BH]CN", "bond_dissociation_enthalpy_kj_per_mol": 451}
{"bond": "B-H", "radicals_formed": "C[Si](C)(C)C[B]CN + [H]", "bond_dissociation_enthalpy_kj_per_mol": 437}
{"bond": "C-H", "radicals_formed": "[CH2][Si](C)(C)CBCN + [H]", "bond_dissociation_enthalpy_kj_per_mol": 424}
{"bond": "N-H", "radicals_formed": "C[Si](C)(C)CBC[NH] + [H]", "bond_dissociation_enthalpy_kj_per_mol": 410}
{"bond": "C-H", "radicals_formed": "C[Si](C)(C)[CH]BCN + [H]", "bond_dissociation_enthalpy_kj_per_mol": 408}
{"bond": "C-B", "radicals_formed": "[BH]C[Si](C)(C)C + [CH2]N", "bond_dissociation_enthalpy_kj_per_mol": 395}
{"bond": "C-Si", "radicals_formed": "[CH3] + C[Si](C)CBCN", "bond_dissociation_enthalpy_kj_per_mol": 387}
{"bond": "C-Si", "radicals_formed": "C[Si](C)C + [CH2]BCN", "bond_dissociation_enthalpy_kj_per_mol": 377}
{"bond": "C-N", "radicals_formed": "[CH2]BC[Si](C)(C)C + [NH2]", "bond_dissociation_enthalpy_kj_per_mol": 324}
{"bond": "C-H", "radicals_formed": "C[Si](C)(C)CB[CH]N + [H]", "bond_dissociation_enthalpy_kj_per_mol": 307}

**O=S(=O)(CO)NCO**

{"bond": "O-H", "radicals_formed": "[O]CS(=O)(=O)NCO + [H]", "bond_dissociation_enthalpy_kj_per_mol": 459}
{"bond": "O-H", "radicals_formed": "[O]CNS(=O)(=O)CO + [H]", "bond_dissociation_enthalpy_kj_per_mol": 457}
{"bond": "N-H", "radicals_formed": "O=S(=O)(CO)[N]CO + [H]", "bond_dissociation_enthalpy_kj_per_mol": 456}
{"bond": "C-H", "radicals_formed": "O=S(=O)(CO)N[CH]O + [H]", "bond_dissociation_enthalpy_kj_per_mol": 412}
{"bond": "C-O", "radicals_formed": "[CH2]S(=O)(=O)NCO + [OH]", "bond_dissociation_enthalpy_kj_per_mol": 406}
{"bond": "C-O", "radicals_formed": "[CH2]NS(=O)(=O)CO + [OH]", "bond_dissociation_enthalpy_kj_per_mol": 402}
{"bond": "C-H", "radicals_formed": "O=S(=O)([CH]O)NCO + [H]", "bond_dissociation_enthalpy_kj_per_mol": 398}
{"bond": "C-N", "radicals_formed": "[NH]S(=O)(=O)CO + [CH2]O", "bond_dissociation_enthalpy_kj_per_mol": 393}
{"bond": "N-S", "radicals_formed": "O=[S](=O)CO + [NH]CO", "bond_dissociation_enthalpy_kj_per_mol": 323}
{"bond": "C-S", "radicals_formed": "O=[S](=O)NCO + [CH2]O", "bond_dissociation_enthalpy_kj_per_mol": 310}

**COC(=O)CC(F)(F)F**

{"bond": "C-F", "radicals_formed": "COC(=O)C[C](F)F + [F]", "bond_dissociation_enthalpy_kj_per_mol": 530}
{"bond": "C-O", "radicals_formed": "C[O] + O=[C]CC(F)(F)F", "bond_dissociation_enthalpy_kj_per_mol": 420}
{"bond": "C-H", "radicals_formed": "COC(=O)[CH]C(F)(F)F + [H]", "bond_dissociation_enthalpy_kj_per_mol": 419}
{"bond": "C-H", "radicals_formed": "[CH2]OC(=O)CC(F)(F)F + [H]", "bond_dissociation_enthalpy_kj_per_mol": 418}
{"bond": "C-C", "radicals_formed": "[CH2]C(=O)OC + F[C](F)F", "bond_dissociation_enthalpy_kj_per_mol": 391}
{"bond": "C-C", "radicals_formed": "CO[C]=O + [CH2]C(F)(F)F", "bond_dissociation_enthalpy_kj_per_mol": 388}
{"bond": "C-O", "radicals_formed": "[CH3] + [O]C(=O)CC(F)(F)F", "bond_dissociation_enthalpy_kj_per_mol": 375}

**SN1CCN(Br)CC1**

{"bond": "C-H", "radicals_formed": "SN1[CH]CN(Br)CC1 + [H]", "bond_dissociation_enthalpy_kj_per_mol": 392}
{"bond": "S-H", "radicals_formed": "[S]N1CCN(Br)CC1 + [H]", "bond_dissociation_enthalpy_kj_per_mol": 293}
{"bond": "N-S", "radicals_formed": "[SH] + BrN1CC[N]CC1", "bond_dissociation_enthalpy_kj_per_mol": 259}
{"bond": "Br-N", "radicals_formed": "SN1CC[N]CC1 + [Br]", "bond_dissociation_enthalpy_kj_per_mol": 199}

**C=CCC(=O)CBr**

{"bond": "C-H", "radicals_formed": "[CH]=CCC(=O)CBr + [H]", "bond_dissociation_enthalpy_kj_per_mol": 466}
{"bond": "C-H", "radicals_formed": "C=[C]CC(=O)CBr + [H]", "bond_dissociation_enthalpy_kj_per_mol": 454}
{"bond": "C-C", "radicals_formed": "[CH]=C + [CH2]C(=O)CBr", "bond_dissociation_enthalpy_kj_per_mol": 393}
{"bond": "C-H", "radicals_formed": "C=CCC(=O)[CH]Br + [H]", "bond_dissociation_enthalpy_kj_per_mol": 382}
{"bond": "C-C", "radicals_formed": "C=CC[C]=O + [CH2]Br", "bond_dissociation_enthalpy_kj_per_mol": 339}
{"bond": "C-H", "radicals_formed": "C=C[CH]C(=O)CBr + [H]", "bond_dissociation_enthalpy_kj_per_mol": 335}
{"bond": "C-C", "radicals_formed": "[CH2]C=C + O=[C]CBr", "bond_dissociation_enthalpy_kj_per_mol": 286}
{"bond": "C-Br", "radicals_formed": "[CH2]C(=O)CC=C + [Br]", "bond_dissociation_enthalpy_kj_per_mol": 262}

**C#Cc1cc(O)no1**

{"bond": "C-C", "radicals_formed": "[C]#C + Oc1c[c]on1", "bond_dissociation_enthalpy_kj_per_mol": 602}
{"bond": "C-H", "radicals_formed": "[C]#Cc1cc(O)no1 + [H]", "bond_dissociation_enthalpy_kj_per_mol": 551}
{"bond": "C-H", "radicals_formed": "C#Cc1[c]c(O)no1 + [H]", "bond_dissociation_enthalpy_kj_per_mol": 514}
{"bond": "C-O", "radicals_formed": "C#Cc1c[c]no1 + [OH]", "bond_dissociation_enthalpy_kj_per_mol": 491}
{"bond": "O-H", "radicals_formed": "C#Cc1cc([O])no1 + [H]", "bond_dissociation_enthalpy_kj_per_mol": 391}

**C=CC(Cl)CC1CC1**

{"bond": "C-H", "radicals_formed": "[CH]=CC(Cl)CC1CC1 + [H]", "bond_dissociation_enthalpy_kj_per_mol": 467}
{"bond": "C-H", "radicals_formed": "C=CC(Cl)CC1[CH]C1 + [H]", "bond_dissociation_enthalpy_kj_per_mol": 456}
{"bond": "C-H", "radicals_formed": "C=[C]C(Cl)CC1CC1 + [H]", "bond_dissociation_enthalpy_kj_per_mol": 452}
{"bond": "C-H", "radicals_formed": "C=CC(Cl)C[C]1CC1 + [H]", "bond_dissociation_enthalpy_kj_per_mol": 447}
{"bond": "C-C", "radicals_formed": "[CH2]C(Cl)C=C + [CH]1CC1", "bond_dissociation_enthalpy_kj_per_mol": 414}
{"bond": "C-C", "radicals_formed": "[CH]=C + Cl[CH]CC1CC1", "bond_dissociation_enthalpy_kj_per_mol": 413}
{"bond": "C-H", "radicals_formed": "C=CC(Cl)[CH]C1CC1 + [H]", "bond_dissociation_enthalpy_kj_per_mol": 402}
{"bond": "C-H", "radicals_formed": "C=C[C](Cl)CC1CC1 + [H]", "bond_dissociation_enthalpy_kj_per_mol": 348}
{"bond": "C-C", "radicals_formed": "C=C[CH]Cl + [CH2]C1CC1", "bond_dissociation_enthalpy_kj_per_mol": 302}
{"bond": "C-Cl", "radicals_formed": "C=C[CH]CC1CC1 + [Cl]", "bond_dissociation_enthalpy_kj_per_mol": 298}